Geometry (computed, gas phase, Å, at the energy minimum):

33
C14H17NO
H -1.7999 -2.7002 -1.9512
H 1.6505 4.0683 0.9843
C 3.3874 3.8831 -0.7577
N 1.4643 3.1926 0.5293
C -1.6953 -0.6385 0.4928
C 0.4920 -4.0764 -1.5942
C -1.2332 0.6629 0.9916
H 0.5128 -3.4489 -2.4738
C -1.6055 -2.7319 -0.8741
H 3.6702 4.4420 0.1326
H -2.1319 3.0163 3.2696
H 0.5019 0.8207 -0.2890
H 3.0141 4.5845 -1.5031
O 2.2295 1.8285 -1.1365
H -0.1502 -1.0828 -0.8634
H -0.4228 -6.0216 -1.0151
C -0.0813 1.2807 0.4891
H -2.6254 -0.9951 0.9253
C -0.6177 -3.8421 -0.6103
H 4.2571 3.3792 -1.1659
H -1.3607 -5.0996 -2.2735
H -2.5576 -2.9446 -0.3831
C -1.0877 -1.4033 -0.4210
C 0.3216 2.5129 0.9896
C -1.5593 2.5282 2.4938
C -0.4201 3.1382 1.9982
H -2.8591 0.8224 2.3823
C -1.9675 1.2964 1.9945
H -0.3683 -3.9908 0.4320
H -0.1041 4.0997 2.3831
C 2.3193 2.8501 -0.4846
C -0.6346 -5.0684 -1.4743
H 1.4615 -4.3628 -1.2172

Structure: CC(=O)Nc1cccc(/C=C/CC2CC2)c1